# Bond dissociation enthalpies, calculated (isolated molecules, 298.15 K, from a machine-learned potential, ±2 kJ/mol)

## COCn1ccnn1

{"bond": "C-O", "radicals_formed": "[CH3] + [O]Cn1ccnn1", "bond_dissociation_enthalpy_kj_per_mol": 360}
{"bond": "C-O", "radicals_formed": "C[O] + [CH2]n1ccnn1", "bond_dissociation_enthalpy_kj_per_mol": 349}
{"bond": "C-N", "radicals_formed": "[CH2]OC + C1=CN=N[N]1", "bond_dissociation_enthalpy_kj_per_mol": 399}
{"bond": "C-H", "radicals_formed": "[CH2]OCn1ccnn1 + [H]", "bond_dissociation_enthalpy_kj_per_mol": 410}
{"bond": "C-H", "radicals_formed": "CO[CH]n1ccnn1 + [H]", "bond_dissociation_enthalpy_kj_per_mol": 399}
{"bond": "C-H", "radicals_formed": "COCn1[c]cnn1 + [H]", "bond_dissociation_enthalpy_kj_per_mol": 508}
{"bond": "C-H", "radicals_formed": "COCn1c[c]nn1 + [H]", "bond_dissociation_enthalpy_kj_per_mol": 500}

## C=C(O)CC#N

{"bond": "C-O", "radicals_formed": "C=[C]CC#N + [OH]", "bond_dissociation_enthalpy_kj_per_mol": 464}
{"bond": "C-C", "radicals_formed": "C=[C]O + [CH2]C#N", "bond_dissociation_enthalpy_kj_per_mol": 394}
{"bond": "C-C", "radicals_formed": "[CH2]C(=C)O + [C]#N", "bond_dissociation_enthalpy_kj_per_mol": 450}
{"bond": "C-H", "radicals_formed": "[CH]=C(O)CC#N + [H]", "bond_dissociation_enthalpy_kj_per_mol": 477}
{"bond": "O-H", "radicals_formed": "C=C([O])CC#N + [H]", "bond_dissociation_enthalpy_kj_per_mol": 357}
{"bond": "C-H", "radicals_formed": "C=C(O)[CH]C#N + [H]", "bond_dissociation_enthalpy_kj_per_mol": 350}

## CP(C)C1C(=O)NC1S

{"bond": "C-P", "radicals_formed": "[CH3] + C[P]C1C(=O)NC1S", "bond_dissociation_enthalpy_kj_per_mol": 312}
{"bond": "C-P", "radicals_formed": "C[P]C + O=C1[CH]C(S)N1", "bond_dissociation_enthalpy_kj_per_mol": 314}
{"bond": "C-S", "radicals_formed": "CP(C)C1[CH]NC1=O + [SH]", "bond_dissociation_enthalpy_kj_per_mol": 308}
{"bond": "C-H", "radicals_formed": "[CH2]P(C)C1C(=O)NC1S + [H]", "bond_dissociation_enthalpy_kj_per_mol": 413}
{"bond": "C-H", "radicals_formed": "CP(C)[C]1C(=O)NC1S + [H]", "bond_dissociation_enthalpy_kj_per_mol": 390}
{"bond": "N-H", "radicals_formed": "CP(C)C1C(=O)[N]C1S + [H]", "bond_dissociation_enthalpy_kj_per_mol": 446}
{"bond": "C-H", "radicals_formed": "CP(C)C1[C](S)NC1=O + [H]", "bond_dissociation_enthalpy_kj_per_mol": 394}
{"bond": "S-H", "radicals_formed": "CP(C)C1C(=O)NC1[S] + [H]", "bond_dissociation_enthalpy_kj_per_mol": 350}

## NC(CO)C(=O)NCS

{"bond": "C-N", "radicals_formed": "[NH2] + O=C([CH]CO)NCS", "bond_dissociation_enthalpy_kj_per_mol": 354}
{"bond": "C-C", "radicals_formed": "N[CH]C(=O)NCS + [CH2]O", "bond_dissociation_enthalpy_kj_per_mol": 321}
{"bond": "C-O", "radicals_formed": "[CH2]C(N)C(=O)NCS + [OH]", "bond_dissociation_enthalpy_kj_per_mol": 408}
{"bond": "C-C", "radicals_formed": "N[CH]CO + O=[C]NCS", "bond_dissociation_enthalpy_kj_per_mol": 360}
{"bond": "C-N", "radicals_formed": "NC([C]=O)CO + [NH]CS", "bond_dissociation_enthalpy_kj_per_mol": 417}
{"bond": "C-N", "radicals_formed": "[NH]C(=O)C(N)CO + [CH2]S", "bond_dissociation_enthalpy_kj_per_mol": 391}
{"bond": "C-S", "radicals_formed": "[CH2]NC(=O)C(N)CO + [SH]", "bond_dissociation_enthalpy_kj_per_mol": 285}
{"bond": "N-H", "radicals_formed": "[NH]C(CO)C(=O)NCS + [H]", "bond_dissociation_enthalpy_kj_per_mol": 424}
{"bond": "C-H", "radicals_formed": "N[C](CO)C(=O)NCS + [H]", "bond_dissociation_enthalpy_kj_per_mol": 361}
{"bond": "C-H", "radicals_formed": "NC([CH]O)C(=O)NCS + [H]", "bond_dissociation_enthalpy_kj_per_mol": 391}
{"bond": "O-H", "radicals_formed": "NC(C[O])C(=O)NCS + [H]", "bond_dissociation_enthalpy_kj_per_mol": 447}
{"bond": "N-H", "radicals_formed": "NC(CO)C(=O)[N]CS + [H]", "bond_dissociation_enthalpy_kj_per_mol": 465}
{"bond": "C-H", "radicals_formed": "NC(CO)C(=O)N[CH]S + [H]", "bond_dissociation_enthalpy_kj_per_mol": 383}
{"bond": "S-H", "radicals_formed": "NC(CO)C(=O)NC[S] + [H]", "bond_dissociation_enthalpy_kj_per_mol": 370}